**Enthalpies of isomers, computed (isolated molecules, 298.15 K, ±0.011 eV)**

**C8H13FN2O3S**

isomer: ΔH relative to the lowest isomer listed (eV)
C#CC[C@H]1N[C@H](O)[C@H](S(C)(=O)=O)[C@]1(N)F: 0.000
C#CC[C@H]1N[C@H](O)[C@@H](S(C)(=O)=O)[C@@]1(N)F: 0.016
C#CC[C@H]1N[C@@H](O)[C@H](S(C)(=O)=O)[C@]1(N)F: 0.031
C#CC[C@H]1N[C@@H](O)[C@H](S(C)(=O)=O)[C@@]1(N)F: 0.074

**C7H10Si**

Cc1cccc([SiH3])c1: 0.000
CC#C/C=C\C=C\[SiH3]: 2.549
C#CC/C=C/C=C/[SiH3]: 2.850
C#C/C(=C\[SiH3])C1CC1: 3.209

**C10H13NOS**

C=C[C@H](CC#N)S/C=C\CC(C)=O: 0.000
C=C[C@H](CC#N)S/C=C/CC(C)=O: 0.166

**C13H15NO2**

NC(=O)[C@H]1CCC=C[C@@H]1Oc1ccccc1: 0.000
NC(=O)[C@H]1CCC=C[C@H]1Oc1ccccc1: 0.052